**Conformers, computed (isolated molecules, atoms numbered as in the SMILES, hydrogens last, ±0.1 kcal/mol)**

**C=C[C@H](CF)O/C=C\[N+](=O)[O-]**

{"conformer": "1", "shape": "C1-C2-C3-C4 115°; C2-C3-C4-F5 173°; C2-C3-O6-C7 -155°; C3-O6-C7-C8 -180°; C7-C8-N9-O10 179°", "relative_energy_kcal_per_mol": 0.00}
{"conformer": "2", "shape": "C1-C2-C3-C4 -108°; C2-C3-C4-F5 178°; C2-C3-O6-C7 -154°; C3-O6-C7-C8 -176°; C7-C8-N9-O10 2°", "relative_energy_kcal_per_mol": 0.96}
{"conformer": "3", "shape": "C1-C2-C3-C4 -119°; C2-C3-C4-F5 172°; C2-C3-O6-C7 -78°; C3-O6-C7-C8 173°; C7-C8-N9-O10 179°", "relative_energy_kcal_per_mol": 1.25}

**C=C[C@H](CF)O/C=C\[SiH3]**

{"conformer": "1", "shape": "C1-C2-C3-C4 -105°; C2-C3-C4-F5 178°; C2-C3-O6-C7 -154°; C3-O6-C7-C8 -177°", "relative_energy_kcal_per_mol": 0.00}
{"conformer": "2", "shape": "C1-C2-C3-C4 -117°; C2-C3-C4-F5 -52°; C2-C3-O6-C7 -67°; C3-O6-C7-C8 -174°", "relative_energy_kcal_per_mol": 0.02}
{"conformer": "3", "shape": "C1-C2-C3-C4 124°; C2-C3-C4-F5 63°; C2-C3-O6-C7 -153°; C3-O6-C7-C8 -158°", "relative_energy_kcal_per_mol": 0.06}
{"conformer": "4", "shape": "C1-C2-C3-C4 -109°; C2-C3-C4-F5 68°; C2-C3-O6-C7 -157°; C3-O6-C7-C8 -164°", "relative_energy_kcal_per_mol": 0.69}
{"conformer": "5", "shape": "C1-C2-C3-C4 -109°; C2-C3-C4-F5 68°; C2-C3-O6-C7 -158°; C3-O6-C7-C8 -158°", "relative_energy_kcal_per_mol": 0.71}

**C=C[C@H](CN)O/C=C/C(C)(C)C**

{"conformer": "1", "shape": "C1-C2-C3-C4 111°; C2-C3-C4-N5 172°; C3-C4-N5-H19 -180°; C2-C3-O6-C7 -81°; C3-O6-C7-C8 7°", "relative_energy_kcal_per_mol": 0.00}
{"conformer": "2", "shape": "C1-C2-C3-C4 -118°; C2-C3-C4-N5 -180°; C3-C4-N5-H19 53°; C2-C3-O6-C7 -71°; C3-O6-C7-C8 -168°", "relative_energy_kcal_per_mol": 0.64}
{"conformer": "3", "shape": "C1-C2-C3-C4 -98°; C2-C3-C4-N5 -59°; C3-C4-N5-H19 -54°; C2-C3-O6-C7 -72°; C3-O6-C7-C8 -1°", "relative_energy_kcal_per_mol": 0.71}
{"conformer": "4", "shape": "C1-C2-C3-C4 119°; C2-C3-C4-N5 -63°; C3-C4-N5-H19 56°; C2-C3-O6-C7 -158°; C3-O6-C7-C8 1°", "relative_energy_kcal_per_mol": 0.81}
{"conformer": "5", "shape": "C1-C2-C3-C4 -106°; C2-C3-C4-N5 69°; C3-C4-N5-H19 -53°; C2-C3-O6-C7 -159°; C3-O6-C7-C8 0°", "relative_energy_kcal_per_mol": 1.53}